**Geometry, computed (gas phase, Å, at the energy minimum)**

C=Cc1cccc(CCN)c1, C10H13N

Rotational constants (GHz): 1.606, 0.784, 0.584

24
C=Cc1cccc(CCN)c1 C10H13N
C 0.6470 -0.3772 0.1514
H -2.7056 -2.1469 0.8385
H -0.5793 3.7111 0.8919
H 1.2092 -3.4041 -1.3884
H -0.5351 1.7880 2.3891
C -1.5438 -0.3700 1.1328
C -0.3281 0.2786 0.8940
C -0.7820 -2.2912 -0.1004
N -0.0913 2.6821 -0.8419
H 0.9647 1.8817 1.4624
C -0.7347 2.7186 0.4686
H 3.2596 -2.4642 -2.2189
C 1.4443 -2.3699 -1.1625
H -2.3087 0.1280 1.7150
H -0.9567 -3.2884 -0.4827
C -1.7668 -1.6482 0.6418
H 1.5891 0.1257 -0.0227
C 0.4361 -1.6626 -0.3618
H -0.2616 1.7868 -1.2837
C 2.5845 -1.8571 -1.6348
H -0.4911 3.3850 -1.4486
H -1.8170 2.5435 0.4288
C -0.1045 1.6804 1.3922
H 2.8719 -0.8297 -1.4601

C=Cc1cccc(CCS)c1, C10H12S

Rotational constants (GHz): 1.314, 0.655, 0.492

23
C=Cc1cccc(CCS)c1 C10H12S
C -0.1532 -1.9426 1.2039
C -1.0665 1.4803 -2.3950
H 3.8943 -0.1972 2.3944
C 0.6912 -0.8318 1.2157
C -1.3693 -1.9024 0.5304
H 0.9048 1.2085 0.5612
C 2.9841 -0.0446 1.8343
H -0.7917 2.4784 -0.5138
H 2.0988 -1.7899 2.5541
C 1.9761 -0.9174 1.9221
H 0.9398 0.2299 -2.1830
S 0.6892 1.3730 -2.8321
H 0.1474 -2.8423 1.7247
H -2.0150 -2.7691 0.5319
C -1.3325 1.6124 -0.8953
C 0.2780 0.3267 0.5476
H -2.7065 -0.7168 -0.6556
H -1.4241 2.3662 -2.9186
H 2.9350 0.8312 1.2026
C -1.7561 -0.7493 -0.1376
H -1.5913 0.6182 -2.8036
C -0.9326 0.3800 -0.1330
H -2.4000 1.7984 -0.7554

C=Cc1cccc(CCSC)c1, C11H14S

Rotational constants (GHz): 1.102, 0.602, 0.481

26
C=Cc1cccc(CCSC)c1 C11H14S
H -1.6584 -1.6237 1.5348
H 0.8665 -0.9159 -3.2832
H 1.2523 -2.5197 1.2401
H 1.6313 0.3246 0.5228
H -1.5230 0.6255 0.7509
H -1.3867 2.7868 1.0422
C -0.9897 0.2983 -0.1313
H -1.6181 4.3334 0.0633
H -1.0227 3.1930 -1.9744
C 0.0734 -1.4642 -1.3676
C -0.8285 -1.9774 0.9229
C -0.6956 1.2150 -1.1463
H -1.0996 -2.9643 0.5394
C 0.3524 -0.5741 -2.3959
H 0.1968 -2.8530 2.6064
C 2.1184 0.0402 1.4518
H 0.1952 1.4540 -3.0836
C -0.5995 -1.0327 -0.2220
C -0.0286 0.7586 -2.2850
H 2.5596 0.9222 1.9106
C -1.0528 2.6366 -1.0442
H 2.9052 -0.6857 1.2564
H 0.3738 -2.5012 -1.4524
C -1.3730 3.2821 0.0812
C 0.4074 -2.1357 1.8136
S 0.9438 -0.6226 2.6495

CC(=O)CCc1cccc(Br)c1, C10H11BrO

Rotational constants (GHz): 1.384, 0.293, 0.273

23
CC(=O)CCc1cccc(Br)c1 C10H11BrO
C 0.4011 -0.0270 2.8418
C 1.1376 1.1470 2.7710
H 2.2980 2.4007 1.4828
C 1.7216 1.4894 1.5567
C -2.1545 0.7535 -2.3861
H -2.6060 1.0913 -1.4521
C 1.5675 0.6753 0.4400
H -0.3298 -1.7663 1.8292
H -0.9405 -1.8866 -2.1063
O 0.2243 0.7921 -2.4286
Br -0.3976 -0.5199 4.4840
C -0.7827 0.2101 -2.0898
C 0.2407 -0.8515 1.7382
H -2.7996 -0.0251 -2.7926
C 0.8263 -0.5028 0.5199
H 1.2522 1.7727 3.6432
H 2.0101 0.9563 -0.5049
C -0.7279 -1.1164 -1.3578
C 0.6163 -1.3810 -0.6858
H 0.6599 -2.4275 -0.3829
H -1.5447 -1.1619 -0.6341
H 1.4121 -1.2098 -1.4089
H -2.0843 1.5874 -3.0769

CC(=O)CCc1cccc(C(C)(C)C)c1, C14H20O

Rotational constants (GHz): 0.854, 0.433, 0.350

35
CC(=O)CCc1cccc(C(C)(C)C)c1 C14H20O
H 1.6724 0.6209 -2.6607
H 3.5026 -0.8914 0.1827
C -1.9040 -1.1365 0.4110
C 2.4225 -0.9496 0.2328
H 1.6684 3.8030 0.7676
C 1.8085 -1.6843 1.2359
H 0.9167 2.2506 1.1004
H 3.1032 2.0087 -0.3498
H -0.0313 -2.3337 2.1037
H -0.3289 0.1380 -1.3857
H -2.1309 -1.1535 -1.7593
H -2.0708 -2.7569 -1.0252
C 1.1432 2.6670 -0.9657
H -2.0736 0.7395 1.4921
H -3.5218 0.2939 0.5799
C 0.2613 -0.3809 -0.6410
H -3.5279 -1.7654 -0.8733
H 2.9896 2.6182 -2.0069
C -2.4307 0.2959 0.5617
C 2.2928 0.5836 -1.7657
C 2.4862 2.0155 -1.2490
C 1.6475 -0.2866 -0.7203
C 0.8814 3.1216 0.4422
H -2.1073 0.9319 -0.2620
O 0.3179 2.7833 -1.8462
H 3.2630 0.1731 -2.0466
C -0.3797 -1.1051 0.3709
H -3.5230 -1.9585 1.5612
C -2.4329 -1.9692 1.5760
H -2.1080 -3.0076 1.5072
H -2.1080 -1.5681 2.5364
H -0.0889 3.6034 0.5114
C -2.4374 -1.7386 -0.8935
H 2.4097 -2.2042 1.9694
C 0.4185 -1.7581 1.3086

CC(=O)CCc1cccc(C(C)=O)c1, C12H14O2

Rotational constants (GHz): 0.996, 0.450, 0.355

28
CC(=O)CCc1cccc(C(C)=O)c1 C12H14O2
H 1.0845 -0.8939 2.8630
H -2.8516 1.4021 2.1421
O -1.5445 0.3585 3.9347
C -1.3014 0.0320 1.6122
C -1.9898 0.5441 -1.0296
C -0.1838 -0.9882 -1.8848
C 3.0473 1.1618 -1.6022
H 0.3020 -1.2272 4.4279
O 2.2933 -0.8311 -0.5421
H 2.5303 2.0746 -1.3019
C -2.3352 0.9241 1.3226
H -0.1013 -2.1835 2.9837
H 0.1887 -1.2839 0.7797
H 0.5952 0.9075 -2.6047
H 3.9394 1.0340 -0.9976
C 0.9542 -0.0994 -2.3795
C -2.6790 1.1750 0.0034
C 2.1166 -0.0054 -1.4113
H -0.8600 -1.1889 -2.7163
C -0.9490 -0.2154 3.0445
H 0.2310 -1.9403 -1.5570
H -2.2663 0.7414 -2.0583
H 3.3124 1.2730 -2.6534
C -0.6206 -0.5989 0.5716
H -3.4851 1.8577 -0.2256
C -0.9526 -0.3472 -0.7595
C 0.1576 -1.1913 3.3531
H 1.3679 -0.4913 -3.3145